Computed conformers (gas phase, atoms numbered as in the SMILES, hydrogens last, ±0.1 kcal/mol):

COC(=O)c1cccnc1N:

conformer	shape	ΔE (kcal/mol)
1	C1-O2-C3-O4 -1°; O2-C3-C5-C6 -1°; N9-C10-N11-H18 -176°; hydrogen bond N11-H···O4 1.96 Å	0.00
2	C1-O2-C3-O4 0°; O2-C3-C5-C6 -176°; N9-C10-N11-H18 167°	2.71

CC(=O)Nc1ccc(Cc2noc(C)n2)cc1C(F)F:

conformer	shape	ΔE (kcal/mol)
1	C1-C2-N4-C5 179°; C2-N4-C5-C6 0°; C7-C8-C9-C10 98°; C8-C9-C10-N11 -112°; C16-C17-C18-F19 122°	0.00
2	C1-C2-N4-C5 -177°; C2-N4-C5-C6 -4°; C7-C8-C9-C10 -89°; C8-C9-C10-N11 -108°; C16-C17-C18-F19 120°	0.10
3	C1-C2-N4-C5 -177°; C2-N4-C5-C6 -7°; C7-C8-C9-C10 -85°; C8-C9-C10-N11 -109°; C16-C17-C18-F19 118°	0.12
4	C1-C2-N4-C5 -179°; C2-N4-C5-C6 -28°; C7-C8-C9-C10 96°; C8-C9-C10-N11 109°; C16-C17-C18-F19 -121°	1.05
5	C1-C2-N4-C5 179°; C2-N4-C5-C6 131°; C7-C8-C9-C10 -79°; C8-C9-C10-N11 112°; C16-C17-C18-F19 15°	2.12

CCN(CN)c1c(NN)cccc1N(N)C[N+](=O)[O-]:

conformer	shape	ΔE (kcal/mol)
1	C1-C2-N3-C4 59°; C2-N3-C4-N5 50°; N3-C4-N5-H27 -145°; C2-N3-C6-C7 76°; C6-C7-N8-N9 156°	0.00
2	C1-C2-N3-C4 58°; C2-N3-C4-N5 50°; N3-C4-N5-H27 159°; C2-N3-C6-C7 -102°; C6-C7-N8-N9 160°; hydrogen bond N8-H···N5 1.96 Å	0.07
3	C1-C2-N3-C4 171°; C2-N3-C4-N5 168°; N3-C4-N5-H27 70°; C2-N3-C6-C7 61°; C6-C7-N8-N9 -162°	1.72
4	C1-C2-N3-C4 -49°; C2-N3-C4-N5 -172°; N3-C4-N5-H27 -161°; C2-N3-C6-C7 77°; C6-C7-N8-N9 -160°	1.76
5	C1-C2-N3-C4 160°; C2-N3-C4-N5 -98°; N3-C4-N5-H27 72°; C2-N3-C6-C7 -79°; C6-C7-N8-N9 157°	1.91

C[Si](C)(C)[C@@H]1CCSC[C@H](N)C1:

conformer	shape	ΔE (kcal/mol)
1	C1-Si2-C5-C6 65°; C9-C10-N11-H30 57°	0.00
2	C1-Si2-C5-C6 65°; C9-C10-N11-H30 -64°	0.31
3	C1-Si2-C5-C6 65°; C9-C10-N11-H30 -175°	1.36
4	C1-Si2-C5-C6 -179°; C9-C10-N11-H30 -68°	2.52
5	C1-Si2-C5-C6 -50°; C9-C10-N11-H30 56°	3.00

C=C[C@@H](CO)Cc1ccc(Cl)cc1:

conformer	shape	ΔE (kcal/mol)
1	C1-C2-C3-C4 108°; C2-C3-C4-O5 -63°; C3-C4-O5-H20 49°; C2-C3-C6-C7 65°; C3-C6-C7-C8 82°	0.00
2	C1-C2-C3-C4 105°; C2-C3-C4-O5 -63°; C3-C4-O5-H20 51°; C2-C3-C6-C7 175°; C3-C6-C7-C8 109°	0.12
3	C1-C2-C3-C4 120°; C2-C3-C4-O5 -180°; C3-C4-O5-H20 173°; C2-C3-C6-C7 -62°; C3-C6-C7-C8 90°	0.44
4	C1-C2-C3-C4 120°; C2-C3-C4-O5 -177°; C3-C4-O5-H20 179°; C2-C3-C6-C7 67°; C3-C6-C7-C8 79°	0.88
5	C1-C2-C3-C4 -7°; C2-C3-C4-O5 -177°; C3-C4-O5-H20 176°; C2-C3-C6-C7 -70°; C3-C6-C7-C8 84°	1.09

COc1ccc([C@@H](N)CC(C)(C)C)cc1:

conformer	shape	ΔE (kcal/mol)
1	C1-O2-C3-C4 1°; C5-C6-C7-N8 125°; C6-C7-N8-H22 -176°; C6-C7-C9-C10 65°; C7-C9-C10-C11 167°	0.00
2	C1-O2-C3-C4 179°; C5-C6-C7-N8 117°; C6-C7-N8-H22 67°; C6-C7-C9-C10 65°; C7-C9-C10-C11 50°	0.72
3	C1-O2-C3-C4 0°; C5-C6-C7-N8 136°; C6-C7-N8-H22 -58°; C6-C7-C9-C10 153°; C7-C9-C10-C11 173°	0.80
4	C1-O2-C3-C4 179°; C5-C6-C7-N8 -62°; C6-C7-N8-H22 -46°; C6-C7-C9-C10 170°; C7-C9-C10-C11 -46°	0.97
5	C1-O2-C3-C4 180°; C5-C6-C7-N8 129°; C6-C7-N8-H22 -47°; C6-C7-C9-C10 174°; C7-C9-C10-C11 -44°	1.05